Computed proton affinities of COC(=O)COC(=O)NCCl (gas phase, 298.15 K, ±0.5 kcal/mol)

{"ion_formed": "COC(=O)COC(=[OH+])NCCl", "atom": "O", "proton_affinity_kcal_per_mol": 208.0}